# Geometry (computed, gas phase, Å, at the energy minimum)

46
C16H29N
H -1.76 2.09 -1.06
H 0.23 4.13 3.70
H 2.41 -4.45 -2.56
H -0.10 1.69 3.95
C -0.62 2.54 0.73
C -0.34 -2.49 -3.35
C -2.56 1.05 0.67
C -1.94 2.30 -0.01
H -1.42 -0.60 1.58
C 1.85 -3.52 -2.65
C 1.74 -2.83 -1.30
H 1.82 -0.85 0.45
H 0.19 -1.48 0.62
H -1.68 3.09 2.52
H -1.33 -2.69 -3.74
C 0.83 -0.86 -0.02
H 0.88 1.06 -0.63
C 0.97 1.12 2.16
C 0.73 2.06 3.34
C 0.93 -1.53 -1.39
H -1.06 4.45 1.60
H 2.73 -2.62 -0.90
C 0.47 -3.78 -3.25
C -1.47 0.49 1.60
H -3.46 1.31 1.23
H 1.47 -0.85 -2.06
H 2.41 -2.87 -3.34
H 1.25 -3.50 -0.59
H 1.61 2.07 3.98
H -1.00 -0.87 -2.06
H 0.15 -1.81 -4.05
C -0.44 -1.81 -1.99
H -2.59 3.17 0.06
H 1.89 1.43 1.65
H -0.07 -4.49 -2.61
H 0.13 3.00 0.08
N 0.23 0.46 -0.14
H 0.57 -4.25 -4.23
C 0.40 3.47 2.85
H 1.26 3.87 2.30
H 1.14 0.11 2.52
C -0.16 1.12 1.12
H -1.00 -2.45 -1.30
C -0.82 3.44 1.94
H -1.65 0.77 2.64
H -2.84 0.32 -0.08
SMILES: C1CCC(CN[C@@]23CCCC[C@@H]2CCC3)CC1